## Conformers (computed, isolated molecules, atoms numbered as in the SMILES, hydrogens last, ±0.4 kJ/mol)

### CC/C=N\CCC(C)=O

conformer  shape                                                                     energy above the lowest (kJ/mol)
1          C1-C2-C3-N4 -127°; C3-N4-C5-C6 119°; N4-C5-C6-C7 -71°; C5-C6-C7-C8 158°   0.00
2          C1-C2-C3-N4 104°; C3-N4-C5-C6 -175°; N4-C5-C6-C7 -180°; C5-C6-C7-C8 179°  7.28
3          C1-C2-C3-N4 97°; C3-N4-C5-C6 103°; N4-C5-C6-C7 175°; C5-C6-C7-C8 -178°    8.47
4          C1-C2-C3-N4 115°; C3-N4-C5-C6 -80°; N4-C5-C6-C7 -46°; C5-C6-C7-C8 -51°    8.62

### CC/C=N\CCOC

conformer  shape                                                                     energy above the lowest (kJ/mol)
1          C1-C2-C3-N4 -123°; C3-N4-C5-C6 97°; N4-C5-C6-O7 -71°; C5-C6-O7-C8 175°    0.00
2          C1-C2-C3-N4 100°; C3-N4-C5-C6 100°; N4-C5-C6-O7 -72°; C5-C6-O7-C8 175°    2.03
3          C1-C2-C3-N4 104°; C3-N4-C5-C6 -175°; N4-C5-C6-O7 180°; C5-C6-O7-C8 -180°  4.44
4          C1-C2-C3-N4 -96°; C3-N4-C5-C6 149°; N4-C5-C6-O7 179°; C5-C6-O7-C8 -180°   5.15
5          C1-C2-C3-N4 84°; C3-N4-C5-C6 -125°; N4-C5-C6-O7 -178°; C5-C6-O7-C8 179°   6.00

### CC/C=N/COC(F)(F)F

conformer  shape                                                                    energy above the lowest (kJ/mol)
1          C1-C2-C3-N4 1°; C3-N4-C5-O6 1°; N4-C5-O6-C7 -166°; C5-O6-C7-F8 -56°      0.00
2          C1-C2-C3-N4 1°; C3-N4-C5-O6 129°; N4-C5-O6-C7 -92°; C5-O6-C7-F8 53°      7.33
3          C1-C2-C3-N4 0°; C3-N4-C5-O6 -130°; N4-C5-O6-C7 85°; C5-O6-C7-F8 180°     7.38
4          C1-C2-C3-N4 117°; C3-N4-C5-O6 129°; N4-C5-O6-C7 -92°; C5-O6-C7-F8 -67°   8.97
5          C1-C2-C3-N4 -118°; C3-N4-C5-O6 131°; N4-C5-O6-C7 -92°; C5-O6-C7-F8 174°  9.48

### CC/C=N\COC(F)(F)F

conformer  shape                                                                    energy above the lowest (kJ/mol)
1          C1-C2-C3-N4 107°; C3-N4-C5-O6 -49°; N4-C5-O6-C7 -90°; C5-O6-C7-F8 55°    0.00
2          C1-C2-C3-N4 -135°; C3-N4-C5-O6 175°; N4-C5-O6-C7 91°; C5-O6-C7-F8 -176°  0.12
3          C1-C2-C3-N4 103°; C3-N4-C5-O6 -176°; N4-C5-O6-C7 92°; C5-O6-C7-F8 66°    0.21
4          C1-C2-C3-N4 103°; C3-N4-C5-O6 -176°; N4-C5-O6-C7 179°; C5-O6-C7-F8 180°  0.52
5          C1-C2-C3-N4 108°; C3-N4-C5-O6 -62°; N4-C5-O6-C7 180°; C5-O6-C7-F8 180°   1.18